Conformers of CN[C@H]1O[C@](F)(S(N)(=O)=O)C[C@@H]1OC(F)(F)F (computed, isolated molecules, atoms numbered as in the SMILES, hydrogens last, ±0.004 eV):

conformer,shape,ΔE (eV)
1,C1-N2-C3-O4 66°; O4-C5-S7-N8 57°; C5-S7-N8-H23 -65°; C11-C12-O13-C14 172°; C12-O13-C14-F15 -166°,0.000
2,C1-N2-C3-O4 67°; O4-C5-S7-N8 59°; C5-S7-N8-H23 -112°; C11-C12-O13-C14 94°; C12-O13-C14-F15 -177°,0.007
3,C1-N2-C3-O4 67°; O4-C5-S7-N8 179°; C5-S7-N8-H23 -104°; C11-C12-O13-C14 93°; C12-O13-C14-F15 -58°,0.044
4,C1-N2-C3-O4 66°; O4-C5-S7-N8 58°; C5-S7-N8-H23 -110°; C11-C12-O13-C14 173°; C12-O13-C14-F15 -45°,0.053
5,C1-N2-C3-O4 65°; O4-C5-S7-N8 -56°; C5-S7-N8-H23 -128°; C11-C12-O13-C14 94°; C12-O13-C14-F15 -57°,0.067